Enthalpies of isomers, computed (gas phase, 298.15 K)

C10H16O4 (±0.01 eV)

isomer: ΔH relative to the lowest isomer listed (eV)
CC(=O)O[C@@H]1C(=O)OC[C@@H]1C(C)(C)C: 0.118
CC(=O)O[C@@H]1C(=O)OC[C@H]1C(C)(C)C: 0.000

C6H11F2NO3S2 (±0.01 eV)

O=S(=O)(NCCO)[C@@H]1SC[C@H](F)[C@@H]1F: 0.107
O=S(=O)(NCCO)[C@@H]1SC[C@@H](F)[C@@H]1F: 0.070
O=S(=O)(NCCO)[C@@H]1SC[C@H](F)[C@H]1F: 0.035
O=S(=O)(NCCO)[C@@H]1SC[C@@H](F)[C@H]1F: 0.000

C5H13N3O2Si (±0.02 eV)

CC(=O)NCNC(=O)[C@@H](N)[SiH3]: 0.087
CC(=O)N[C@@H](N)C(=O)NC[SiH3]: 0.000

C10H17NOS (±0.02 eV)

C=C[C@@H](N/C=C/C1CCC1)[S@](C)=O: 3.677
C=C[C@@H](CC(C)=O)S/C=C/N(C)C: 2.474
C=C[C@@H](S/C=C\NC(C)=O)C(C)C: 1.343
C1C[C@@H]2SC[C@@H]3COC[C@@H]3[C@H]2CN1: 1.262
C1C[C@@H]2CO[C@@H]3CCSC[C@H]3[C@@H]2N1: 1.101
NC(=O)[C@@]12CCCCCS[C@@H]1CC2: 0.993
CC(C)(C)[C@@](N)(O)Cc1cccs1: 0.706
CC(=O)N[C@@]12CCCS[C@H]1CCC2: 0.000

C8H14O (±0.008 eV)

CC(C)/C=C\[C@@H](C)C=O: 0.056
CC(C)/C=C/[C@@H](C)C=O: 0.000

C9H16F3NO (±0.01 eV)

C[C@@H]1CC[C@H](C[C@H](O)C(F)(F)F)CN1: 0.133
C[C@@H]1CC[C@@H](C[C@@H](O)C(F)(F)F)CN1: 0.008
C[C@@H]1CC[C@@H](C[C@H](O)C(F)(F)F)CN1: 0.000